Conformers, computed (isolated molecules, atoms numbered as in the SMILES, hydrogens last, ±0.1 kcal/mol)

Oc1ccccc1/C=C/[C@H]1CC[C@H]2CC[C@H]2N1

conformer	shape	ΔE (kcal/mol)
1	H18-O1-C2-C3 1°; C6-C7-C8-C9 22°; C8-C9-C10-C11 117°; C9 on C10 equatorial; C14 on C13 axial; C15 on C16 axial	0.00
2	H18-O1-C2-C3 -3°; C6-C7-C8-C9 -26°; C8-C9-C10-C11 -108°; C9 on C10 equatorial; C14 on C13 axial; C15 on C16 axial	0.64
3	H18-O1-C2-C3 -169°; C6-C7-C8-C9 37°; C8-C9-C10-C11 -4°	1.82
4	H18-O1-C2-C3 -173°; C6-C7-C8-C9 -138°; C8-C9-C10-C11 118°; C9 on C10 equatorial; C14 on C13 axial; C15 on C16 axial	2.11
5	H18-O1-C2-C3 1°; C6-C7-C8-C9 26°; C8-C9-C10-C11 116°	2.64

Oc1ccccc1/C=C/[C@H]1CC[C@@H]2CC[C@H]2N1

conformer	shape	ΔE (kcal/mol)
1	H18-O1-C2-C3 2°; C6-C7-C8-C9 26°; C8-C9-C10-C11 120°; C9 on C10 equatorial; C14 on C13 equatorial; C15 on C16 equatorial	0.00
2	H18-O1-C2-C3 -173°; C6-C7-C8-C9 -139°; C8-C9-C10-C11 -111°; C9 on C10 equatorial; C14 on C13 equatorial; C15 on C16 equatorial	0.03
3	H18-O1-C2-C3 -2°; C6-C7-C8-C9 -29°; C8-C9-C10-C11 -115°; C9 on C10 equatorial; C14 on C13 equatorial; C15 on C16 equatorial	0.57
4	H18-O1-C2-C3 171°; C6-C7-C8-C9 -40°; C8-C9-C10-C11 -137°; C9 on C10 equatorial; C14 on C13 equatorial; C15 on C16 equatorial	0.87
5	H18-O1-C2-C3 172°; C6-C7-C8-C9 135°; C8-C9-C10-C11 109°; C9 on C10 equatorial; C14 on C13 equatorial; C15 on C16 equatorial	1.29

O=C(O)CN[C@H]([SiH3])C(=O)O

conformer	shape	ΔE (kcal/mol)
1	O1-C2-O3-H11 1°; O1-C2-C4-N5 17°; C2-C4-N5-C6 -166°; C4-N5-C6-Si7 -169°; N5-C6-C8-O9 18°	0.00
2	O1-C2-O3-H11 0°; O1-C2-C4-N5 -11°; C2-C4-N5-C6 74°; C4-N5-C6-Si7 -166°; N5-C6-C8-O9 16°	0.07
3	O1-C2-O3-H11 -1°; O1-C2-C4-N5 -17°; C2-C4-N5-C6 163°; C4-N5-C6-Si7 -154°; N5-C6-C8-O9 -163°; hydrogen bond O10-H···N5 1.95 Å	0.91
4	O1-C2-O3-H11 -2°; O1-C2-C4-N5 -16°; C2-C4-N5-C6 161°; C4-N5-C6-Si7 59°; N5-C6-C8-O9 4°	1.54
5	O1-C2-O3-H11 -1°; O1-C2-C4-N5 -17°; C2-C4-N5-C6 162°; C4-N5-C6-Si7 -91°; N5-C6-C8-O9 170°; hydrogen bond O10-H···N5 1.93 Å	1.73